**Computed enthalpies of isomers (gas phase, 298.15 K)**

C16H24O2S (±3 kJ/mol)

| isomer | relative enthalpy (kJ/mol) |
| --- | --- |
| OCCc1ccccc1CCCCO[C@H]1CCSC1 | 58.5 |
| CC(C)(C)[C@H]1CCCC[C@@H]1S(=O)(=O)c1ccccc1 | 17.6 |
| O=C(O[C@H]1CC[C@H]2C[C@H]3CCCC[C@@H]3S[C@@H]21)C1CC1 | 0.0 |

C11H12N2O4S (±1.2 kJ/mol)

| isomer | relative enthalpy (kJ/mol) |
| --- | --- |
| CS(=O)(=O)[C@H]1C(=O)NC(=O)[C@H]1c1ccc(N)cc1 | 18.5 |
| CS(=O)(=O)[C@H]1C(=O)NC(=O)[C@@H]1c1ccc(N)cc1 | 0.0 |